## Conformers (calculated, isolated molecules, atoms numbered as in the SMILES, hydrogens last, from a machine-learned potential, ±0.4 kJ/mol)

### CN(/C=C\P(C)C)CC(=O)O

| conformer | shape | relative energy (kJ/mol) |
| --- | --- | --- |
| 1 | C1-N2-C3-C4 155°; C3-C4-P5-C6 -119°; C1-N2-C8-C9 -77°; N2-C8-C9-O10 -2°; C8-C9-O11-H25 178° | 0.0 |
| 2 | C1-N2-C3-C4 -5°; C3-C4-P5-C6 -136°; C1-N2-C8-C9 -72°; N2-C8-C9-O10 -2°; C8-C9-O11-H25 180° | 7.5 |
| 3 | C1-N2-C3-C4 -174°; C3-C4-P5-C6 -133°; C1-N2-C8-C9 -107°; N2-C8-C9-O10 177°; C8-C9-O11-H25 -3° | 14.3 |

### COC(=O)COC(=N)Cc1ccc(C)cc1

| conformer | shape | relative energy (kJ/mol) |
| --- | --- | --- |
| 1 | C1-O2-C3-O4 -1°; O2-C3-C5-O6 -170°; C3-C5-O6-C7 71°; C5-O6-C7-N8 5°; O6-C7-C9-C10 -180° | 0.0 |
| 2 | C1-O2-C3-O4 1°; O2-C3-C5-O6 172°; C3-C5-O6-C7 -72°; C5-O6-C7-N8 -7°; O6-C7-C9-C10 -180° | 0.0 |
| 3 | C1-O2-C3-O4 -3°; O2-C3-C5-O6 -16°; C3-C5-O6-C7 -71°; C5-O6-C7-N8 -1°; O6-C7-C9-C10 179° | 3.2 |
| 4 | C1-O2-C3-O4 -4°; O2-C3-C5-O6 -14°; C3-C5-O6-C7 -70°; C5-O6-C7-N8 -2°; O6-C7-C9-C10 -179° | 3.3 |
| 5 | C1-O2-C3-O4 -1°; O2-C3-C5-O6 -169°; C3-C5-O6-C7 71°; C5-O6-C7-N8 1°; O6-C7-C9-C10 62° | 6.9 |

### N#C[C@](O)(Cl)COc1ccccc1

| conformer | shape | relative energy (kJ/mol) |
| --- | --- | --- |
| 1 | C2-C3-O4-H14 165°; C2-C3-C6-O7 -172°; C3-C6-O7-C8 -179°; C6-O7-C8-C9 -1° | 0.0 |
| 2 | C2-C3-O4-H14 -57°; C2-C3-C6-O7 55°; C3-C6-O7-C8 -175°; C6-O7-C8-C9 -3° | 3.9 |
| 3 | C2-C3-O4-H14 -50°; C2-C3-C6-O7 -59°; C3-C6-O7-C8 180°; C6-O7-C8-C9 -180° | 4.3 |
| 4 | C2-C3-O4-H14 81°; C2-C3-C6-O7 -68°; C3-C6-O7-C8 178°; C6-O7-C8-C9 5° | 5.4 |